Computed tautomeric equilibria (isolated molecules, 298.15 K, machine-learned potential, ±0.5 kcal/mol)

tautomer A: tautomer B; ΔH (A to B) (kcal/mol); ΔG (A to B) (kcal/mol); B at equilibrium (%)
N=C(O)C(N)C(O)=NCCl: NC(=O)C(N)C(=O)NCCl; -24.6; -25.1; >99
N=C(O)C(=N)C(O)NCCl: NC(=O)C(N)C(=O)NCCl; -35.2; -35.6; >99
N=C(C(N)=O)C(O)NCCl: NC(=O)C(N)C(=O)NCCl; -23.1; -23.0; >99
NC(O)=C(N)C(=O)NCCl: NC(=O)C(N)C(=O)NCCl; -10.2; -10.6; >99
C=Cc1cccc(N=C(O)CC(C)(C)C)c1: C=Cc1cccc(NC(=O)CC(C)(C)C)c1; -10.6; -10.7; >99
C=Cc1cccc(NC(O)=CC(C)(C)C)c1: C=Cc1cccc(NC(=O)CC(C)(C)C)c1; -25.3; -25.1; >99